# Calculated deprotonation enthalpies (isolated molecules, 298.15 K, ±0.5 kcal/mol)

## CCC(O)C(=O)OCN(C)C

ion formed	atom	deprotonation enthalpy (kcal/mol)
CC[C-](O)C(=O)OCN(C)C	C	367.8
CCC([O-])C(=O)OCN(C)C	O	369.6

## CCC(O)C(=O)OCNC(C)=O

ion formed	atom	deprotonation enthalpy (kcal/mol)
CCC(O)C(=O)OC[N-]C(C)=O	N	348.9
CC[C-](O)C(=O)OCNC(C)=O	C	359.1
CCC([O-])C(=O)OCNC(C)=O	O	365.1
[CH2-]C(=O)NCOC(=O)C(O)CC	C	366.1

## CCC(O)C(=O)OCOC

ion formed	atom	deprotonation enthalpy (kcal/mol)
CC[C-](O)C(=O)OCOC	C	364.9
CCC([O-])C(=O)OCOC	O	365.8